Computed bond dissociation enthalpy by substituent (gas phase, 298.15 K, ±2 kJ/mol):

| substituent | molecule | product | bond dissociation enthalpy (kJ/mol) |
| --- | --- | --- | --- |
| ethyl | CCCC(C)CC=O | [CH2]C(C)CCC + [CH]=O | 350 |
| H | CC(C)CC=O | [CH2]C(C)C + [CH]=O | 351 |
| mercapto | CC(CS)CC=O | [CH2]C(C)CS + [CH]=O | 354 |
| methylthio | CSCC(C)CC=O | [CH2]C(C)CSC + [CH]=O | 354 |
| hydroxymethyl | CC(CC=O)CCO | [CH2]C(C)CCO + [CH]=O | 359 |

| substituent | molecule | product | bond dissociation enthalpy (kJ/mol) |
| --- | --- | --- | --- |
| vinyl | C=CCC(Cl)CCO | C=C[CH]C(Cl)CCO + [H] | 366 |
| 4-chlorophenyl | OCCC(Cl)Cc1ccc(Cl)cc1 | OCCC(Cl)[CH]c1ccc(Cl)cc1 + [H] | 368 |
| hydroxy | OCCC(Cl)CO | O[CH]C(Cl)CCO + [H] | 400 |
| methoxymethyl | COCCC(Cl)CCO | COC[CH]C(Cl)CCO + [H] | 418 |
| H | CC(Cl)CCO | [CH2]C(Cl)CCO + [H] | 425 |

| substituent | molecule | product | bond dissociation enthalpy (kJ/mol) |
| --- | --- | --- | --- |
| 2-furyl | C#CCNC(=O)Nc1ccco1 | C#CCNC(=O)[N]c1ccco1 + [H] | 336 |
| 4-fluorophenyl | C#CCNC(=O)Nc1ccc(F)cc1 | C#CCNC(=O)[N]c1ccc(F)cc1 + [H] | 377 |
| allyl | C#CCNC(=O)NCC=C | C#CCNC(=O)[N]CC=C + [H] | 427 |
| carboxymethyl | C#CCNC(=O)NCC(=O)O | C#CCNC(=O)[N]CC(=O)O + [H] | 433 |
| methylsulfonyl | C#CCNC(=O)NS(C)(=O)=O | C#CCNC(=O)[N]S(C)(=O)=O + [H] | 466 |